**Isomers, computed (gas phase, 298.15 K)**

**C4H3NO6 (±2 kJ/mol)**

isomer,ΔH relative to the lowest isomer listed (kJ/mol)
O=C(O)C(=O)CC(=O)[N+](=O)[O-],0
O=C(O)CC(=O)C(=O)[N+](=O)[O-],16
COC(=O)C(=O)C(=O)[N+](=O)[O-],97

**C6H5NO2S (±1.9 kJ/mol)**

isomer,ΔH relative to the lowest isomer listed (kJ/mol)
O=C(O)c1cccc(S)n1,0
NC(=O)C(=O)c1cccs1,26
NC(=O)c1cscc1C=O,29
C=Cc1nc(C(=O)O)cs1,53
C[S@](=O)c1ccc(C#N)o1,254
O=[N+]([O-])c1cccc(S)c1,314
C#Cc1cc([S@](C)=O)no1,468
C#Cc1cc([S@](C)=O)on1,475

**C10H14O4 (±3 kJ/mol)**

isomer,ΔH relative to the lowest isomer listed (kJ/mol)
CC(=O)CC(=O)OC(=O)CC1CCC1,0
CC(=O)O/C(O)=C/C(=O)CC1CCC1,17
CC#CC[C@H](C)OC(=O)COC(C)=O,54

**C12H24S (±1 kJ/mol)**

isomer,ΔH relative to the lowest isomer listed (kJ/mol)
CC(C)[C@H]1CCC[C@H](CCS)CC1,0
CC(C)[C@H]1CCC[C@@H](CCS)CC1,1

**C4H8N2O2 (±0.8 kJ/mol)**

isomer,ΔH relative to the lowest isomer listed (kJ/mol)
N[C@H]1C(=O)OC[C@H]1N,0
N[C@H]1COC(=O)[C@@H]1N,0

**C11H12BrNO (±1 kJ/mol)**

isomer,ΔH relative to the lowest isomer listed (kJ/mol)
C=C[C@H](Br)N/C=C\Oc1ccccc1,0
C=C[C@H](Br)N/C=C/Oc1ccccc1,11

**C12H24N2O (±1 kJ/mol)**

isomer,ΔH relative to the lowest isomer listed (kJ/mol)
CC[C@H]1CCCC[C@@H]2O[C@H](NC)C[C@]12N,0
CC[C@H]1CCCC[C@H]2O[C@@H](NC)C[C@]12N,1
CC[C@H]1CCCC[C@H]2O[C@@H](NC)C[C@@]12N,2
CC[C@H]1CCCC[C@H]2O[C@H](NC)C[C@@]12N,5

**C8H16N2O2 (±0.9 kJ/mol)**

isomer,ΔH relative to the lowest isomer listed (kJ/mol)
CC(C)(C)[C@H]1C[C@H]([N+](=O)[O-])CN1,0
CC(C)(C)[C@H]1C[C@@H]([N+](=O)[O-])CN1,1